Bond strengths of C#Cc1cc2ccc(C3CC3)cc2o1, computed (isolated molecules, 298.15 K, ±2 kJ/mol)

bond,radicals formed,bond dissociation enthalpy (kJ/mol)
C-H,C#Cc1cc2ccc([C]3CC3)cc2o1 + [H],403.0
C-H,C#Cc1cc2ccc(C3[CH]C3)cc2o1 + [H],452.4
C-H,C#Cc1cc2c[c]c(C3CC3)cc2o1 + [H],471.2
C-C,C#Cc1cc2cc[c]cc2o1 + [CH]1CC1,472.3
C-H,C#Cc1cc2[c]cc(C3CC3)cc2o1 + [H],474.4
C-H,C#Cc1cc2ccc(C3CC3)[c]c2o1 + [H],480.3
C-H,C#Cc1[c]c2ccc(C3CC3)cc2o1 + [H],504.3
C-H,[C]#Cc1cc2ccc(C3CC3)cc2o1 + [H],519.7
C-C,[C]#C + [c]1cc2ccc(C3CC3)cc2o1,612.2